# Isomers (calculated, isolated molecules, 298.15 K, machine-learned potential, ±0.013 eV)

## C4H5ClOS

isomer: relative enthalpy (eV)
C[S@@](=O)C#CCCl: 2.023
C[S@@](=O)C=C=CCl: 1.809
O=C[C@@H](Cl)/C=C\S: 0.086
O=C=C(S)CCCl: 0.000

## C14H20FN3OS2

Nc1csc(CO)c1/N=C/[C@@H]1CS[C@@H]2CNCC[C@@H]2[C@H]1F: 0.199
Nc1csc(CO)c1/N=C/[C@@H]1CS[C@H]2CNCC[C@H]2[C@@H]1F: 0.090
Nc1csc(CO)c1/N=C\[C@@H]1CS[C@H]2CNCC[C@@H]2[C@@H]1F: 0.057
Nc1csc(CO)c1/N=C/[C@@H]1CS[C@H]2CNCC[C@@H]2[C@H]1F: 0.000

## C9H11BN4O3S

CCc1occ(/N=C(/N)c2ncns2)c1B(O)O: 0.188
CCc1occ(/N=C(\N)c2ncns2)c1B(O)O: 0.000